Computed conformers (gas phase, atoms numbered as in the SMILES, hydrogens last, machine-learned potential, ±0.4 kJ/mol)

**CC(=O)OCC(=C=O)C1CC1**

conformer,shape,relative energy (kJ/mol)
1,C1-C2-O4-C5 -177°; C2-O4-C5-C6 78°; O4-C5-C6-C7 -95°; C5-C6-C9-C10 -143°,0.0
2,C1-C2-O4-C5 178°; C2-O4-C5-C6 -94°; O4-C5-C6-C7 -109°; C5-C6-C9-C10 -154°,2.6
3,C1-C2-O4-C5 -179°; C2-O4-C5-C6 177°; O4-C5-C6-C7 110°; C5-C6-C9-C10 -146°,3.5
4,C1-C2-O4-C5 180°; C2-O4-C5-C6 82°; O4-C5-C6-C7 91°; C5-C6-C9-C10 -146°,3.7

**C=C(C)/C=C/[N+](=O)[O-]**

conformer,shape,relative energy (kJ/mol)
1,C1-C2-C4-C5 -180°; C4-C5-N6-O7 0°,0.0
2,C1-C2-C4-C5 -39°; C4-C5-N6-O7 179°,13.4

**C=C(C)/C=C\[N+](=O)[O-]**

conformer,shape,relative energy (kJ/mol)
1,C1-C2-C4-C5 174°; C4-C5-N6-O7 -55°,0.0
2,C1-C2-C4-C5 -65°; C4-C5-N6-O7 142°,4.8

**O=S(=O)(Nc1nc2ncccc2cc1O)[C@H]1CCCCSC1**

conformer,shape,relative energy (kJ/mol)
1,O1-S2-N4-C5 -58°; S2-N4-C5-N6 -111°; C13-C14-O15-H28 155°; O1-S2-C16-C17 36°; hydrogen bond O15-H···O1 1.79 Å,0.0
2,O1-S2-N4-C5 170°; S2-N4-C5-N6 -111°; C13-C14-O15-H28 156°; O1-S2-C16-C17 -55°; hydrogen bond O15-H···O3 1.78 Å,0.7
3,O1-S2-N4-C5 -63°; S2-N4-C5-N6 -113°; C13-C14-O15-H28 157°; O1-S2-C16-C17 171°; hydrogen bond O15-H···O1 1.77 Å,6.9
4,O1-S2-N4-C5 12°; S2-N4-C5-N6 -148°; C13-C14-O15-H28 135°; O1-S2-C16-C17 59°; hydrogen bond O15-H···O1 1.77 Å,7.8
5,O1-S2-N4-C5 172°; S2-N4-C5-N6 -114°; C13-C14-O15-H28 157°; O1-S2-C16-C17 50°; hydrogen bond O15-H···O3 1.78 Å,9.5